## Enthalpies of isomers, calculated (isolated molecules, 298.15 K)

### C7H10N6O4 (±1.1 kJ/mol)

isomer	enthalpy above the lowest of these (kJ/mol)
O=C(N[C@@H](O)c1nnon1)N[C@@H]1C[C@@H]2N[C@@H]2O1	0
O=C(N[C@@H]1C[C@@H]2N[C@@H]2O1)N[C@H](O)c1nnon1	1

### C5H11NO3 (±0.8 kJ/mol)

isomer	enthalpy above the lowest of these (kJ/mol)
CC[C@@H](O)[C@@H](O)C(N)=O	0
CC[C@@H](O)[C@H](O)C(N)=O	0

### C11H15O2P (±1 kJ/mol)

isomer	enthalpy above the lowest of these (kJ/mol)
CP(C)/C=C/[C@@H](O)Oc1ccccc1	0
CP(C)/C=C\[C@@H](O)Oc1ccccc1	4

### C7H10N2O (±1.9 kJ/mol)

isomer	enthalpy above the lowest of these (kJ/mol)
CC(=O)CN(C)/C=C\C#N	0
CN(C)[C@@H](C=O)/C=C\C#N	73
C=C[C@@H](CN)O/C=C/C#N	83
C=CO[C@@H](/C=C\C#N)CN	85
C=C[C@@H](C#N)O/C=C/CN	121